# Computed conformers (isolated molecules, atoms numbered as in the SMILES, hydrogens last, from a machine-learned potential, ±0.4 kJ/mol)

## C=C/C=C(/CC=C)C(=O)N(C)C

conformer,shape,ΔE (kJ/mol)
1,C1-C2-C3-C4 178°; C3-C4-C5-C6 118°; C4-C5-C6-C7 105°; C3-C4-C8-O9 114°; C4-C8-N10-C11 -14°,0.0
2,C1-C2-C3-C4 178°; C3-C4-C5-C6 123°; C4-C5-C6-C7 -116°; C3-C4-C8-O9 114°; C4-C8-N10-C11 178°,1.3
3,C1-C2-C3-C4 -177°; C3-C4-C5-C6 9°; C4-C5-C6-C7 -116°; C3-C4-C8-O9 -113°; C4-C8-N10-C11 6°,2.7
4,C1-C2-C3-C4 -177°; C3-C4-C5-C6 -12°; C4-C5-C6-C7 116°; C3-C4-C8-O9 -113°; C4-C8-N10-C11 9°,4.2

## C=C/C=C(\CC=C)C(=O)N(C)C

conformer,shape,ΔE (kJ/mol)
1,C1-C2-C3-C4 -179°; C3-C4-C5-C6 107°; C4-C5-C6-C7 107°; C3-C4-C8-O9 127°; C4-C8-N10-C11 175°,0.0
2,C1-C2-C3-C4 -180°; C3-C4-C5-C6 -81°; C4-C5-C6-C7 123°; C3-C4-C8-O9 132°; C4-C8-N10-C11 175°,1.8
3,C1-C2-C3-C4 -178°; C3-C4-C5-C6 -92°; C4-C5-C6-C7 15°; C3-C4-C8-O9 -134°; C4-C8-N10-C11 -175°,2.2
4,C1-C2-C3-C4 -180°; C3-C4-C5-C6 -90°; C4-C5-C6-C7 0°; C3-C4-C8-O9 54°; C4-C8-N10-C11 -176°,5.5

## CC(=O)OCOC(=O)CC=O

conformer,shape,ΔE (kJ/mol)
1,C1-C2-O4-C5 170°; C2-O4-C5-O6 -74°; O4-C5-O6-C7 -75°; C5-O6-C7-O8 -13°; O6-C7-C9-C10 -79°,0.0
2,C1-C2-O4-C5 178°; C2-O4-C5-O6 -79°; O4-C5-O6-C7 -81°; C5-O6-C7-O8 -5°; O6-C7-C9-C10 -57°,2.9
3,C1-C2-O4-C5 179°; C2-O4-C5-O6 -82°; O4-C5-O6-C7 -83°; C5-O6-C7-O8 -2°; O6-C7-C9-C10 53°,4.0
4,C1-C2-O4-C5 178°; C2-O4-C5-O6 -80°; O4-C5-O6-C7 174°; C5-O6-C7-O8 3°; O6-C7-C9-C10 -173°,5.5
5,C1-C2-O4-C5 178°; C2-O4-C5-O6 -179°; O4-C5-O6-C7 81°; C5-O6-C7-O8 2°; O6-C7-C9-C10 -174°,6.7

## Nc1ccc([C@H]2CC[C@H]2c2ccco2)cc1

conformer,shape,ΔE (kJ/mol)
1,H17-N1-C2-C3 156°; C4-C5-C6-C7 -40°; C8-C9-C10-C11 -159°,0.0
2,H17-N1-C2-C3 -27°; C4-C5-C6-C7 -9°; C8-C9-C10-C11 12°,0.3
3,H17-N1-C2-C3 155°; C4-C5-C6-C7 9°; C8-C9-C10-C11 -144°,2.0
4,H17-N1-C2-C3 -156°; C4-C5-C6-C7 176°; C8-C9-C10-C11 -150°,2.1

## Nc1ccc([C@H]2CC[C@@H]2c2ccco2)cc1

conformer,shape,ΔE (kJ/mol)
1,H17-N1-C2-C3 -27°; C4-C5-C6-C7 -43°; C8-C9-C10-C11 132°,0.0
2,H17-N1-C2-C3 -156°; C4-C5-C6-C7 -159°; C8-C9-C10-C11 127°,0.1
3,H17-N1-C2-C3 -27°; C4-C5-C6-C7 36°; C8-C9-C10-C11 -106°,3.2
4,H17-N1-C2-C3 27°; C4-C5-C6-C7 -160°; C8-C9-C10-C11 -56°,5.7

## CCc1cscc1C(C)=O

conformer,shape,ΔE (kJ/mol)
1,C1-C2-C3-C4 -100°; C6-C7-C8-C9 -3°,0.0
2,C1-C2-C3-C4 0°; C6-C7-C8-C9 0°,0.5
3,C1-C2-C3-C4 1°; C6-C7-C8-C9 168°,11.6
4,C1-C2-C3-C4 -100°; C6-C7-C8-C9 -161°,11.9